# Bonds broken and formed, calculated (isolated molecules, 298.15 K, bond dissociation enthalpies in kJ/mol, ±2 kJ/mol)

CCC=CCC(=O)OC + hydrogen bromide, Br → COC(=O)CC=CCBr + methane, C
Broken: C-C in CCC=CCC(=O)OC 314.6, Br-H in hydrogen bromide, Br 364.7
Formed: C-Br in COC(=O)CC=CCBr 237.0, C-H in methane, C 438.0
ΔH = 679.3 - 675.0 = 4.3 kJ/mol

Brc1ccc2cccc(-c3ccccc3)c2c1 + water, O → Oc1cccc2ccc(Br)cc12 + benzene, c1ccccc1
Broken: C-C in Brc1ccc2cccc(-c3ccccc3)c2c1 489.5, O-H in water, O 496.4
Formed: C-O in Oc1cccc2ccc(Br)cc12 469.4, C-H in benzene, c1ccccc1 471.0
ΔH = 985.9 - 940.4 = 45.5 kJ/mol